Geometry (computed, gas phase, Å, at the energy minimum):

CO[C@H]1C[C@@H](Br)CO1, C5H9BrO2:

17
C5H9BrO2
C -0.6269 1.3812 2.0921
O 0.1978 0.4249 1.4469
C 0.3185 0.6667 0.0781
C 1.2844 -0.3742 -0.4992
C 0.4241 -1.1198 -1.5145
Br 0.8352 -3.0076 -1.6549
C -0.9803 -0.8695 -0.9974
O -0.9144 0.4950 -0.6024
H -1.6427 1.3496 1.7000
H -0.2223 2.3883 1.9601
H -0.6324 1.1303 3.1478
H 0.6105 1.7057 -0.0920
H 1.6017 -1.0363 0.3027
H 2.1617 0.0792 -0.9518
H 0.5384 -0.7225 -2.5180
H -1.1986 -1.5192 -0.1464
H -1.7547 -0.9719 -1.7513

Rotational constants (GHz): 4.011, 0.611, 0.586

C=C[C@H](O/C=C\CCl)C(=O)O, C7H9ClO3:

20
C7H9ClO3
C 1.8577 1.8053 -0.4974
C 1.7119 1.3515 0.7436
C 0.7417 0.2737 1.1239
O -0.0989 -0.1008 0.0468
C 0.2374 -1.2213 -0.6455
C -0.6137 -1.7196 -1.5412
C -1.9277 -1.0726 -1.8047
Cl -3.0541 -1.2513 -0.4010
C -0.1355 0.7246 2.2974
O 0.3536 1.1979 3.2837
O -1.4453 0.5297 2.1598
H 1.2678 1.4169 -1.3152
H 2.5702 2.5860 -0.7163
H 2.2901 1.7481 1.5669
H 1.2852 -0.6038 1.4895
H 1.1997 -1.6598 -0.4156
H -0.3454 -2.6241 -2.0636
H -1.8306 -0.0014 -1.9510
H -2.4386 -1.5135 -2.6521
H -1.6254 0.1344 1.2920

Rotational constants (GHz): 1.376, 0.629, 0.473

O=C(Cc1ccc(C(F)(F)F)cc1)NCS, C10H10F3NOS:

26
C10H10F3NOS
O -2.1573 2.7241 -1.3622
C -1.5794 1.7517 -0.9106
C -1.1100 1.7226 0.5390
C -0.2032 0.5870 0.9164
C -0.7091 -0.5683 1.5157
C 0.1269 -1.6315 1.8255
C 1.4850 -1.5483 1.5325
C 2.3709 -2.7032 1.8940
F 1.8949 -3.8581 1.4091
F 3.6121 -2.5561 1.4257
F 2.4631 -2.8548 3.2225
C 2.0058 -0.4074 0.9366
C 1.1603 0.6531 0.6315
N -1.3546 0.6341 -1.6507
C -1.6615 0.6445 -3.0553
S -0.4650 1.5497 -4.0854
H -2.0137 1.7149 1.1492
H -0.6230 2.6816 0.7113
H -1.7653 -0.6328 1.7410
H -0.2710 -2.5223 2.2909
H 3.0598 -0.3468 0.7121
H 1.5651 1.5415 0.1649
H -0.6984 -0.0443 -1.3035
H -2.6415 1.0880 -3.1924
H -1.6701 -0.3756 -3.4273
H -0.8209 2.7568 -3.6303

Rotational constants (GHz): 0.936, 0.195, 0.178